Conformers of C=Cc1cccnc1C(=O)O (computed, gas phase, atoms numbered as in the SMILES, hydrogens last, ±0.1 kcal/mol):

conformer: shape, ΔE (kcal/mol)
- 1: C1-C2-C3-C4 33°; N7-C8-C9-O10 -179°; C8-C9-O11-H18 -1°; hydrogen bond O11-H···N7 1.90 Å, 0.00
- 2: C1-C2-C3-C4 -37°; N7-C8-C9-O10 -175°; C8-C9-O11-H18 180°, 4.82